**Computed vibrations of CC(=O)C[C@H](O)[C@@H](O)c1ccc(N)cc1, C11H15NO3 (gas phase, harmonic)**

Frequencies (harmonic, cm-1): 33, 43, 46, 84, 96, 112, 133, 188, 201, 276, 289, 298, 336, 344, 382, 415, 429, 444, 480, 492, 534, 550, 567, 585, 619, 641, 656, 744, 804, 828, 831, 844, 857, 868, 950, 963, 978, 982, 1033, 1052, 1086, 1091, 1112, 1141, 1144, 1194, 1195, 1210, 1236, 1246, 1277, 1306, 1337, 1344, 1354, 1366, 1393, 1405, 1432, 1441, 1450, 1473, 1473, 1486, 1563, 1635, 1657, 1676, 1760, 2986, 3016, 3029, 3046, 3081, 3116, 3164, 3166, 3172, 3181, 3200, 3571, 3674, 3772, 3786
Zero-point energy: 6.785 eV
Entropy at 298.15 K (vibrations below 60 cm^-1 counted as 60): 517.3 J/(mol K)
Rotational constants (GHz): 0.923, 0.333, 0.275